Computed proton affinities (gas phase, 298.15 K, ±2 kJ/mol):

**OC(CS)c1cnsn1**

ion formed: atom, proton affinity (kJ/mol)
OC(CS)c1cns[nH+]1: N, 854
OC(CS)c1c[nH+]sn1: N, 845
OC(C[SH2+])c1cnsn1: S, 821
[OH2+]C(CS)c1cnsn1: O, 802

**OC(Cc1cccc2c1CC2)C(F)F**

[OH2+]C(Cc1cccc2c1CC2)C(F)F: O, 795

**OC(Cc1nnc2n[nH]nc2n1)C(F)F**

OC(Cc1nc2n[nH]nc2n[nH+]1)C(F)F: N, 906
OC(Cc1nnc2n[nH]nc2[nH+]1)C(F)F: N, 874
OC(Cc1n[nH+]c2n[nH]nc2n1)C(F)F: N, 850
OC(Cc1nnc2n[nH][nH+]c2n1)C(F)F: N, 795
OC(Cc1nnc2[nH+][nH]nc2n1)C(F)F: N, 782

**OC(Cc1nnco1)Oc1cc2c(c3[nH]cnc13)CC2**

OC(Cc1nnco1)Oc1cc2c(c3[nH]c[nH+]c13)CC2: N, 1003
OC(Cc1n[nH+]co1)Oc1cc2c(c3[nH]cnc13)CC2: N, 916

**OC(Cl)(c1nnsn1)C1(SCc2nnon2)CC1**

OC(Cl)(c1nsn[nH+]1)C1(SCc2nnon2)CC1: N, 863
OC(Cl)(c1nnsn1)C1(SCc2non[nH+]2)CC1: N, 835
OC(Cl)(c1nns[nH+]1)C1(SCc2nnon2)CC1: N, 835
OC(Cl)(c1n[nH+]sn1)C1(SCc2nnon2)CC1: N, 806
OC(Cl)(c1nnsn1)C1([SH+]Cc2nnon2)CC1: S, 803
OC(Cl)(c1nnsn1)C1(SCc2n[nH+]on2)CC1: N, 748

**OC(Cn1cccc1)OCc1nnno1**

OC(Cn1cccc1)OCc1[nH+]nno1: N, 880
OC(Cn1cccc1)OCc1n[nH+]no1: N, 790
OC(Cn1cccc1)OCc1nn[nH+]o1: N, 765

**OC(F)(F)c1nnon1**

OC(F)(F)c1non[nH+]1: N, 723
OC(F)(F)c1nno[nH+]1: N, 706
OC(F)(F)c1n[nH+]on1: N, 677
[OH2+]C(F)(F)c1nnon1: O, 638

**OC(F)c1cnc(Cl)c(C(F)(F)F)c1**

OC(F)c1c[nH+]c(Cl)c(C(F)(F)F)c1: N, 876
[OH2+]C(F)c1cnc(Cl)c(C(F)(F)F)c1: O, 707